Geometry (computed, isolated molecules, Å, at the energy minimum):

16
C4H8O3S
H 1.4852 -2.9055 -1.1268
H 0.6578 -2.1880 0.2885
O -0.8038 2.7940 1.0826
O -0.0355 0.1368 0.8905
C 1.4482 -2.0594 -0.4465
H 2.4155 -1.9210 0.0344
H -1.6433 0.2297 -0.4262
S 1.0722 -0.6225 -1.4492
H -2.0084 -0.0561 1.2740
O -0.2943 -0.8375 -1.9972
H 1.8729 0.6335 0.4151
C -1.3645 0.5058 0.5955
C -1.6390 1.9734 0.7982
H 0.6365 1.5072 -0.5181
H -2.6970 2.2584 0.6486
C 0.8973 0.5511 -0.0635

Structure: C[S@@](=O)COCC=O